Calculated bond dissociation enthalpies (isolated molecules, 298.15 K, ±0.019 eV)

O=[N+]([O-])c1ncco1

bond: radicals formed | bond dissociation enthalpy (eV)
- C-N: O=[N+][O-] + [c]1ncco1 | 2.969
- C-H: O=[N+]([O-])c1n[c]co1 + hydrogen atom, [H] | 5.207
- C-H: O=[N+]([O-])c1nc[c]o1 + hydrogen atom, [H] | 5.300

CC(=O)C(O)S

- C-S: CC(=O)[CH]O + sulfanyl radical, [SH] | 2.456
- C-C: acetyl radical, C[C]=O + O[CH]S | 3.390
- C-H: CC(=O)[C](O)S + hydrogen atom, [H] | 3.407
- C-O: CC(=O)[CH]S + hydroxyl radical, [OH] | 3.443
- S-H: CC(=O)C(O)[S] + hydrogen atom, [H] | 3.813
- C-C: methyl radical, [CH3] + O=[C]C(O)S | 3.843
- C-H: [CH2]C(=O)C(O)S + hydrogen atom, [H] | 4.166
- O-H: CC(=O)C([O])S + hydrogen atom, [H] | 4.600